**Calculated geometry (isolated molecules, Å, at the energy minimum)**

41
C12H24N2O3
O -0.2275 0.6694 -2.5386
H -1.0450 -0.4351 1.3822
C 2.0121 -0.4213 0.2836
H -1.8217 -0.0220 -0.8285
H -4.5822 0.6371 1.7263
H -0.3371 2.1011 2.4843
H -0.6326 -3.1337 -2.2682
H 1.9065 1.0495 2.7733
H 2.4260 0.5862 0.2511
C 1.0513 -0.6015 -0.9129
C -3.6774 0.3148 1.2133
C 0.1654 0.6352 -1.1682
H 0.5687 1.9704 1.0108
H 0.7740 1.5270 -0.9732
H 0.5813 0.0945 3.3986
C 1.0350 0.4619 2.4753
C -2.4672 1.1005 1.6988
O 3.2492 -2.4235 0.3865
H -2.5916 2.1611 1.4601
O 4.0612 -0.7830 -0.7719
N 3.2137 -1.2824 -0.0468
H 1.6726 0.5591 -3.3981
H 2.3201 -1.2281 2.2357
C 0.2796 -1.9204 -0.8963
H -1.5838 1.7009 -0.6864
H -0.6546 -1.5483 -2.6751
C -1.1349 0.6223 1.1174
H -2.4072 1.0338 2.7882
H 1.0317 2.1977 -3.1392
H 1.7083 -0.6523 -1.7844
H 0.7254 -1.5124 1.6213
N -0.0911 -2.2806 -2.2629
H -3.8408 0.4450 0.1447
C 1.5082 -0.7589 1.6830
H 0.9267 -2.7067 -0.5053
H 0.3482 1.1567 -4.4080
H -3.5477 -0.7516 1.4044
C 0.0417 1.3772 1.7602
H -0.5778 -1.8435 -0.2187
C 0.7677 1.1706 -3.4064
C -1.1544 0.7335 -0.4098

Structure: CC[C@@H]1CCC[C@@H]([N+](=O)[O-])[C@@H](CN)[C@@H](OC)C1

41
C12H24N2O3
H 2.1585 -0.8317 -2.4822
C -1.0895 2.7994 2.9469
O -1.6138 -1.9627 -3.6299
H 1.3959 1.9715 -2.7540
H -0.1003 -2.2543 -1.8300
H -0.2753 1.5944 0.6140
H 2.8180 1.2953 -3.1369
N -1.3254 -1.0083 -2.9250
C -0.4597 0.8437 1.3911
H -2.0550 -0.4215 2.0335
H 0.8037 1.8114 2.8177
H -0.9454 3.4995 2.1226
C -0.5911 -1.3050 -1.6347
H 2.6950 -1.9726 1.6340
H -2.2828 0.5648 -0.8500
H -2.1533 2.5807 3.0173
C -1.9014 0.3438 1.2639
C 0.4293 -0.2094 -1.3763
C -2.3633 -0.2098 -0.0851
O 1.8068 -1.7584 -0.2384
H 1.3506 -0.1479 1.9864
H -1.2352 -2.0418 0.2558
O -1.6301 0.1519 -3.1678
H 2.0643 0.2828 -0.1605
C 2.9435 -1.9668 0.5703
H -2.4198 -2.1675 -1.0095
H -3.4305 -0.4152 0.0078
H 0.0916 -1.2485 1.5130
H -0.4482 0.8274 3.5434
C 1.3959 -0.0570 -2.5574
C 0.5596 -0.2993 1.2488
H 3.6970 -1.1942 0.3886
H -0.1044 0.7348 -1.2678
C 1.2519 -0.4523 -0.1105
C -1.6789 -1.4953 -0.5741
H -2.5765 1.1642 1.5113
H -0.8001 3.3055 3.8668
H 0.8680 -0.2081 -3.5023
N 2.0502 1.2487 -2.4812
H 3.3529 -2.9366 0.3010
C -0.2529 1.5442 2.7394

Structure: CC[C@@H]1CCC[C@@H]([N+](=O)[O-])[C@H](CN)[C@H](OC)C1

41
C12H24N2O3
C -0.0711 -2.0636 1.3205
H -3.6255 -1.4239 -0.8582
H -1.2774 -0.7019 -0.5685
H 0.0949 1.0338 -3.5185
C 0.8348 1.1643 0.3522
C -0.6724 1.2203 0.1557
H 0.4932 -1.4145 -1.1456
H 0.5345 -0.4944 -3.2135
H -0.8780 1.6338 -0.8311
H -3.1584 0.9746 -0.4093
H 0.0319 -2.6207 2.2541
H -1.0630 1.9291 0.8933
O 1.3740 2.4836 0.2806
O 2.2291 -2.1493 -2.5275
H -0.5858 -0.2098 2.3115
H 1.0531 0.7708 1.3504
H -0.5514 -2.7442 0.6110
H 1.5095 1.9661 -2.0361
C 1.6524 0.3502 -0.6541
H -3.6488 -1.7691 0.8679
C -1.4440 -0.0907 0.3220
C 1.3267 3.1681 1.5115
H -4.8797 -0.7291 0.1659
C -1.0173 -0.8880 1.5689
H 0.3052 3.2696 1.8870
H 2.6887 0.4893 -0.3319
H 1.9298 2.6566 2.2679
C 1.3444 -1.7719 0.8155
H -1.9097 -1.3033 2.0411
C -3.8238 -0.9923 0.1233
C -2.9415 0.2260 0.3564
C 1.3841 -1.1568 -0.5837
N 0.3407 0.3969 -2.7739
H -3.1813 0.6880 1.3192
C 1.5449 0.8798 -2.0902
H 2.4603 0.6167 -2.6290
N 2.4940 -1.7963 -1.3843
H 1.8924 -1.1448 1.5195
O 3.5925 -1.8931 -0.8638
H 1.7364 4.1597 1.3411
H 1.8817 -2.7197 0.7828

Structure: CC[C@@H]1CCC[C@H]([N+](=O)[O-])[C@@H](CN)[C@@H](OC)C1

46
C13H24N2O5S2
C -0.9491 -0.2553 1.8193
C 3.2544 2.5990 -0.8870
H 1.5162 -0.1701 0.6380
H -0.1503 -0.3203 2.5576
H 1.7735 5.5142 -0.2840
C 2.3446 4.6610 0.0714
H -1.1883 0.7972 1.6745
H -1.1046 -6.3356 0.1232
C -0.5076 -0.8966 0.5221
H -0.1179 -2.7587 -1.4841
H 4.2306 5.4396 0.3247
C 1.9351 3.3555 -0.6361
O -0.3710 3.2514 0.5245
H -0.8378 -2.8066 1.4692
O -1.5880 -0.7383 -0.4515
C -1.1697 -4.4169 -0.7215
H -0.3451 -4.9953 1.1374
N 3.7590 4.7798 -0.2793
H -5.4923 -1.2734 0.1075
C 0.7108 -0.2096 -0.0926
H 2.1852 4.5589 1.1513
H 3.2160 1.5658 -0.5483
C -0.2789 -2.4039 0.6273
H 1.3940 3.5515 -1.5588
C -1.9898 -1.9815 -0.9581
S -3.5466 -2.4790 -0.1652
C -0.8512 -5.2914 0.2296
O -4.1182 -3.5250 -0.9655
H -1.8291 -0.7735 2.1948
O 1.5204 1.9829 1.5354
H -4.6639 -0.8146 -1.4056
H -1.6898 -4.7615 -1.6069
N 0.4226 1.1488 -0.5332
C -0.8378 -2.9559 -0.6823
S 0.8057 2.4484 0.3840
H 5.2857 3.3505 -0.5590
H -4.0569 -0.2032 0.1707
C 4.2889 3.4257 -0.1296
O -3.3176 -2.6815 1.2380
H 3.4721 2.6058 -1.9523
H 4.3258 3.0999 0.9171
H -0.4927 1.2532 -0.9509
C -4.5356 -1.0274 -0.3480
H -2.2381 -1.8875 -2.0165
H 1.0502 -0.7858 -0.9558
H 0.7771 -2.6408 0.7545

Structure: C=C[C@@H]1C[C@@](C)(CNS(=O)(=O)[C@@H]2CCNC2)O[C@@H]1S(C)(=O)=O

46
C13H24N2O5S2
H -1.1807 1.1137 -3.0308
H -0.8944 -3.6399 -1.0497
H -0.4214 -1.8494 -4.7801
O 1.6139 -1.3343 2.6028
C 1.6771 1.5099 3.9595
H 1.1537 0.7545 4.5432
H 0.5934 -1.0238 -3.1841
C -0.5320 -2.9843 -1.8399
H 3.6512 3.0045 2.8966
C -1.2952 0.0434 -2.8437
O -0.9666 1.8328 -0.3799
H -2.9344 -0.1714 -4.2715
H 0.8566 2.0219 1.9811
C -1.9387 -0.5518 -4.0672
H -3.2364 1.8895 1.3520
H 3.5240 2.0786 5.0207
O -3.1527 2.2759 -1.4654
C -0.3378 -1.5787 -1.2948
H -4.0768 0.5240 0.5667
H 0.1915 0.3935 0.1321
C -1.4106 -1.4347 -4.9113
S 0.7746 -0.2763 2.1248
H 3.3464 0.3800 1.6918
C 1.5271 1.2942 2.4378
H 1.2660 2.4824 4.2270
C 3.1983 1.4897 4.1666
C -2.1881 -0.1554 -1.6042
C 2.9700 1.3851 1.8803
H -2.4687 0.2732 1.3550
H 3.5383 0.4629 4.3039
S -2.3110 1.4041 -0.6978
H 1.5889 -2.0223 -0.4731
H 0.6550 0.2310 -1.9556
N 3.7840 2.0002 2.9266
O -1.6078 -1.1175 -0.7724
C -3.1092 0.9581 0.8038
C 0.6325 -1.6322 -0.1236
H -1.9690 -1.7668 -5.7739
H 0.2374 -2.3381 0.6080
H 3.0208 1.9499 0.9540
O -0.5820 -0.2195 2.5988
H -1.2574 -2.9809 -2.6498
N 0.8406 -0.3106 0.4840
H 0.4109 -3.3798 -2.2178
C 0.0346 -0.5579 -2.3762
H -3.2159 -0.4277 -1.8542

Structure: C=C[C@@H]1C[C@@](C)(CNS(=O)(=O)[C@H]2CCNC2)O[C@H]1S(C)(=O)=O

46
C13H24N2O5S2
H -2.6886 -1.5060 3.8440
H 1.2375 0.7664 -3.7414
H 3.0998 1.4997 -2.2547
O -3.8169 0.0886 -1.2036
S 2.4416 -0.0150 1.0536
C -1.8466 -1.4339 1.8435
H 3.2716 2.6827 0.5780
H -1.4498 -2.1911 1.1644
H 1.0766 -1.9254 0.7980
H -2.2320 -3.0993 3.2389
C 2.0382 -1.7229 1.2579
C -4.2579 -1.0227 1.7574
H -5.0609 -1.1164 1.0307
C -2.6487 -2.1363 2.9541
H -1.0183 -0.8289 2.2103
C 4.6469 3.0826 -0.9502
H -0.4055 1.4148 -3.6073
O 1.3379 0.7645 1.5510
H 2.8269 -2.3280 0.8194
O 3.7617 0.1999 1.5701
C 2.6825 1.5892 -1.2489
H -0.6572 0.8884 0.0748
C 1.2276 2.0595 -1.3476
H -0.8258 -1.3803 -0.9830
H -4.0048 -3.0209 1.7375
H 1.1121 2.8503 -2.0855
S -2.9566 -0.8944 -0.6265
H -4.5517 -0.2759 2.4950
C 3.5643 2.4934 -0.4477
C -0.8590 0.7000 -0.9827
O 1.2901 -0.3134 -1.2870
N -1.4523 -0.6163 -1.1996
H 1.9944 -1.8812 2.3331
H 3.3166 -0.5104 -1.0609
C 0.2790 0.6524 -3.2361
N -4.0061 -2.2863 2.4368
H -1.5563 1.4501 -1.3551
H -0.1317 -0.3251 -3.4756
H -2.7402 0.4881 1.2285
H 0.8977 2.4289 -0.3769
H 4.9592 2.9089 -1.9719
C 0.4561 0.8003 -1.7378
C -2.9069 -0.5825 1.1236
H 5.2493 3.7495 -0.3520
O -3.1953 -2.2931 -0.8151
C 2.5016 0.1473 -0.7535

Structure: C=C[C@@H]1C[C@](C)(CNS(=O)(=O)[C@@H]2CCNC2)O[C@@H]1S(C)(=O)=O